Calculated bonds broken and formed (gas phase, 298.15 K, bond dissociation enthalpies in kcal/mol, ±0.5 kcal/mol)

CC(=O)CCCCBr + C -> CCCC(C)=O + CCBr; broken C-C in CC(=O)CCCCBr 87.7, C-H in C 104.7; formed C-C in CCCC(C)=O 89.5, C-H in CCBr 99.6; ΔH 192.4 - 189.1 = 3.3 kcal/mol

COC1CCCCC1S + S -> SC1CCCCC1S + CO; broken C-O in COC1CCCCC1S 86.6, S-H in S 90.9; formed C-S in SC1CCCCC1S 74.4, O-H in CO 104.7; ΔH 177.5 - 179.1 = -1.6 kcal/mol